**Computed conformers of CC(=O)c1nc(O)n(Cc2occ3c2CCCS3)c1S(C)(=O)=O (isolated molecules, atoms numbered as in the SMILES, hydrogens last, ±0.004 eV)**

conformer: shape | relative energy (eV)
1: C1-C2-C4-N5 28°; N5-C6-O7-H27 2°; C6-N8-C9-C10 104°; N8-C9-C10-O11 -50°; N8-C19-S20-C21 107° | 0.000
2: C1-C2-C4-N5 27°; N5-C6-O7-H27 -1°; C6-N8-C9-C10 108°; N8-C9-C10-O11 149°; N8-C19-S20-C21 109° | 0.063